**Calculated isomers (gas phase, 298.15 K, machine-learned potential, ±1.2 kJ/mol)**

**C2H8ClNOSi**

| isomer | relative enthalpy (kJ/mol) |
| --- | --- |
| N[C@](O)(Cl)C[SiH3] | 0.0 |
| N[C@](O)([SiH3])CCl | 37.3 |

**C16H27NO**

| isomer | relative enthalpy (kJ/mol) |
| --- | --- |
| O=C(NC1CCCCC1)[C@]12CCCC[C@H]1CCC2 | 0.0 |
| O=C(NC1CCCCC1)[C@]12CCCC[C@@H]1CCC2 | 19.7 |

**C3H6ClNO**

| isomer | relative enthalpy (kJ/mol) |
| --- | --- |
| O[C@H]1N[C@H]1CCl | 0.0 |
| OC[C@H]1N[C@@H]1Cl | 9.5 |
| CO[C@H]1N[C@@H]1Cl | 48.5 |
| ClN1CCCO1 | 142.7 |